Electron affinities of radicals, calculated (isolated molecules, 298.15 K, ±2 kJ/mol)

| radical | anion | electron affinity (kJ/mol) |
| --- | --- | --- |
| N#C[C]1CCCCC1C=O | N#C[C-]1CCCCC1C=O | 175.6 |
| N#CC1CCCC[C]1C=O | N#CC1CCCC[C-]1C=O | 215.8 |